# Reaction energies, calculated (isolated molecules, 298.15 K, machine-learned potential, ±0.04 eV)

{"reaction": "C=CC=CC(=O)c1ccc([N+](=O)[O-])cc1 + [H][H] = CCC=CC(=O)c1ccc([N+](=O)[O-])cc1", "heat_of_reaction_ev": -1.156}
{"reaction": "C=CC=CC(=O)c1ccc([N+](=O)[O-])cc1 + Br = C=CC(Br)CC(=O)c1ccc([N+](=O)[O-])cc1", "heat_of_reaction_ev": -0.484}
{"reaction": "C=CC=CC(=O)c1ccc([N+](=O)[O-])cc1 + C=C = O=C(c1ccc([N+](=O)[O-])cc1)C1C=CCCC1", "heat_of_reaction_ev": -1.639}
{"reaction": "C=CC=CC(=O)c1ccc([N+](=O)[O-])cc1 + Br = CC(Br)C=CC(=O)c1ccc([N+](=O)[O-])cc1", "heat_of_reaction_ev": -0.612}